Computed positions (Å), relaxed positions (Å), forces (eV/Å, ±0.009) and work on the way back, half of force times distance (eV), distorted molecules. Atoms in the order of the SMILES, hydrogens last

## C=CC/C(=N\O)C(=C)C

atom x y z x0 y0 z0 Fx Fy Fz work
C1 0.779 0.154 2.877 0.766 0.141 2.894 -0.658 -0.595 -0.625 0.003
C2 1.041 -0.484 1.712 1.045 -0.456 1.738 -0.932 1.447 2.093 0.046
C3 -0.015 -1.053 0.860 0.012 -1.075 0.841 3.373 -1.750 -2.249 0.086
C4 0.060 -0.460 -0.530 0.054 -0.480 -0.543 -0.142 -0.027 -0.353 0.003
N5 0.865 -0.889 -1.453 0.850 -0.903 -1.460 -0.593 0.315 0.742 0.000
O6 1.638 -1.953 -0.977 1.657 -1.954 -0.999 0.975 -0.334 -1.373 0.025
C7 -0.805 0.671 -0.909 -0.801 0.654 -0.932 0.429 -0.190 -1.077 0.015
C8 -1.592 1.273 -0.031 -1.567 1.284 -0.031 -0.037 0.420 0.161 0.002
C9 -0.782 1.124 -2.350 -0.761 1.091 -2.368 0.785 -1.703 0.198 0.035
H10 -0.263 0.224 3.257 -0.251 0.210 3.260 0.883 -0.011 -0.255 0.005
H11 1.569 0.584 3.474 1.544 0.566 3.509 -0.021 0.014 0.028 0.001
H12 2.034 -0.501 1.370 2.070 -0.516 1.391 1.119 -0.232 -0.513 0.016
H13 0.221 -2.137 0.743 0.209 -2.143 0.744 -0.310 0.609 0.010 0.000
H14 -0.928 -0.979 1.272 -0.980 -0.952 1.269 -3.141 0.477 1.344 0.086
H15 2.176 -2.156 -1.782 2.158 -2.179 -1.787 -0.681 0.145 1.212 0.001
H16 -2.176 2.127 -0.318 -2.180 2.123 -0.329 -0.224 0.113 -0.058 0.001
H17 -1.581 0.999 0.993 -1.590 1.003 1.010 -0.159 -0.165 0.739 0.007
H18 0.217 1.395 -2.658 0.246 1.391 -2.651 0.354 0.072 -0.015 0.005
H19 -1.414 1.943 -2.508 -1.439 1.926 -2.525 -1.016 1.111 -0.139 0.004
H20 -1.072 0.287 -3.001 -1.043 0.273 -3.028 -0.006 0.284 0.128 -0.004

Sum of the work: 0.335 eV. Energy above the relaxed shape: 0.326 eV

## C/N=C\C=C/[Si](C)(C)C

atom x y z x0 y0 z0 Fx Fy Fz work
C1 0.717 3.047 -2.698 0.728 3.023 -2.664 1.686 -0.486 2.660 0.060
N2 0.096 1.752 -2.661 0.076 1.718 -2.664 -0.929 -1.401 0.854 0.032
C3 0.032 1.067 -1.549 0.056 1.051 -1.574 0.176 0.462 -2.643 0.031
C4 0.618 1.399 -0.312 0.617 1.430 -0.277 0.969 1.898 1.483 0.055
C5 0.554 0.657 0.798 0.545 0.643 0.815 -0.168 -0.673 1.089 0.015
Si6 -0.233 -1.043 1.005 -0.233 -1.058 1.003 -0.327 0.214 -0.577 -0.001
C7 -2.104 -0.991 0.644 -2.068 -0.994 0.656 2.050 2.390 0.213 0.035
C8 0.060 -1.525 2.764 0.044 -1.550 2.782 -0.767 -1.639 0.811 0.034
C9 0.597 -2.277 -0.126 0.599 -2.296 -0.121 0.494 -0.298 0.189 0.004
H10 1.811 2.936 -2.365 1.783 2.946 -2.398 -1.317 0.407 -0.550 0.030
H11 0.686 3.446 -3.665 0.656 3.446 -3.661 -0.080 0.492 -1.336 -0.001
H12 0.237 3.739 -1.984 0.247 3.711 -1.965 0.182 -0.136 -0.335 0.000
H13 -0.437 0.093 -1.598 -0.439 0.083 -1.620 -0.237 -0.075 -0.260 0.003
H14 1.121 2.375 -0.231 1.109 2.393 -0.213 -0.224 -0.414 -0.199 -0.004
H15 0.986 1.054 1.740 1.006 1.052 1.712 -0.075 -0.052 -0.766 0.010
H16 -2.290 -0.734 -0.384 -2.280 -0.741 -0.382 -0.190 0.039 -0.369 -0.001
H17 -2.479 -1.911 0.879 -2.524 -1.964 0.864 -1.258 -2.501 0.477 0.091
H18 -2.556 -0.242 1.295 -2.556 -0.251 1.287 -0.100 -0.011 -0.099 0.000
H19 -0.431 -2.538 2.979 -0.368 -2.538 2.987 0.762 1.149 -0.416 0.022
H20 -0.463 -0.861 3.455 -0.431 -0.842 3.464 0.271 0.222 0.004 0.006
H21 1.122 -1.615 3.038 1.109 -1.577 3.021 -0.366 0.148 -0.073 0.006
H22 0.427 -2.073 -1.181 0.432 -2.074 -1.174 0.071 0.103 -0.054 0.000
H23 0.205 -3.279 0.064 0.216 -3.300 0.075 -0.049 0.008 0.037 0.000
H24 1.691 -2.334 0.053 1.677 -2.312 0.048 -0.573 0.152 -0.137 0.006

Sum of the work: 0.432 eV. Energy above the relaxed shape: 0.431 eV

## OCCC/N=C\C1CC1

atom x y z x0 y0 z0 Fx Fy Fz work
O1 1.132 -0.570 -3.128 1.147 -0.578 -3.163 0.025 0.423 -0.609 0.009
C2 0.006 0.326 -3.218 0.011 0.256 -3.268 0.068 -4.256 -0.302 0.157
C3 -0.020 1.321 -2.190 -0.036 1.325 -2.187 -0.276 1.856 2.690 0.010
C4 -0.335 0.764 -0.739 -0.390 0.772 -0.814 -2.250 -0.372 -4.078 0.213
N5 0.594 -0.302 -0.468 0.547 -0.285 -0.428 -0.926 0.144 5.783 0.139
C6 0.544 -0.609 0.873 0.563 -0.689 0.778 4.708 -3.803 -7.334 0.545
C7 -0.256 -0.309 1.921 -0.266 -0.245 1.910 -3.721 4.144 2.207 0.139
C8 -0.674 -1.278 2.958 -0.617 -1.290 2.947 5.756 -2.201 -1.404 0.185
C9 0.435 -0.214 3.311 0.382 -0.236 3.278 -4.838 -0.129 -0.727 0.142
H10 1.241 -0.798 -2.202 1.230 -0.790 -2.223 -0.105 0.052 0.241 -0.002
H11 0.030 0.705 -4.186 0.057 0.723 -4.251 0.282 0.996 -1.584 0.064
H12 -0.892 -0.345 -3.229 -0.912 -0.338 -3.231 0.170 0.710 0.377 0.000
H13 -0.738 2.075 -2.504 -0.781 2.077 -2.456 -0.416 0.157 0.375 0.018
H14 0.922 1.864 -2.134 0.935 1.822 -2.145 0.261 -0.158 -0.107 0.006
H15 -0.420 1.561 -0.062 -0.396 1.581 -0.078 0.582 1.088 1.191 0.008
H16 -1.424 0.401 -0.809 -1.399 0.348 -0.845 1.367 -0.048 0.111 0.016
H17 1.286 -1.460 1.037 1.278 -1.479 1.016 -0.796 1.056 0.235 -0.009
H18 -1.042 0.490 1.674 -1.010 0.511 1.719 1.244 -1.099 0.724 0.025
H19 -0.231 -2.338 2.765 -0.257 -2.293 2.774 -1.141 1.921 0.619 0.061
H20 -1.603 -1.207 3.326 -1.598 -1.226 3.391 -3.006 0.245 1.329 0.033
H21 0.012 0.593 3.927 0.092 0.556 3.950 1.055 -0.434 -0.211 0.048
H22 1.388 -0.600 3.310 1.422 -0.522 3.327 1.958 -0.293 0.473 0.026

Sum of the work: 1.833 eV. Energy above the relaxed shape: 1.845 eV

## C=C(N)CO/C=C/NC(C)=O

atom x y z x0 y0 z0 Fx Fy Fz work
C1 -0.423 -4.114 0.534 -0.410 -4.133 0.480 -1.793 -2.929 -1.782 0.064
C2 0.188 -3.115 1.114 0.206 -3.084 1.034 -1.435 2.274 -4.541 0.204
N3 1.082 -3.209 2.061 1.048 -3.147 2.142 2.312 4.683 5.092 0.312
C4 0.129 -1.692 0.422 0.139 -1.726 0.414 0.370 -3.836 -2.312 0.076
O5 -0.233 -0.889 1.410 -0.190 -0.791 1.437 -0.543 4.930 1.770 0.254
C6 -0.239 0.485 1.042 -0.261 0.506 1.041 -0.437 -0.192 -1.003 0.003
C7 -0.081 0.974 -0.251 -0.070 0.973 -0.196 -0.979 0.499 6.090 0.162
N8 -0.185 2.330 -0.475 -0.171 2.338 -0.497 0.474 0.195 -1.147 0.017
C9 0.036 2.811 -1.733 0.001 2.808 -1.768 -1.412 1.778 -1.580 0.050
C10 -0.250 4.366 -1.945 -0.197 4.294 -1.936 3.532 -3.694 -0.893 0.223
O11 0.247 2.122 -2.721 0.273 2.075 -2.700 0.282 -0.078 0.989 0.016
H12 -0.314 -5.168 0.933 -0.315 -5.128 0.891 -0.188 1.354 -0.524 0.038
H13 -1.001 -4.002 -0.441 -0.999 -4.006 -0.415 0.810 -0.060 1.684 0.023
H14 1.001 -2.263 2.696 1.006 -2.318 2.712 0.594 -2.873 -1.980 0.065
H15 0.963 -3.928 2.716 0.937 -3.981 2.695 -0.178 -1.433 0.631 0.034
H16 -0.669 -1.706 -0.406 -0.616 -1.704 -0.373 1.232 -0.098 0.905 0.047
H17 1.148 -1.438 -0.005 1.111 -1.455 -0.012 -0.971 -0.207 0.318 0.019
H18 -0.537 1.147 1.889 -0.507 1.154 1.872 0.393 -0.777 -0.795 0.010
H19 0.161 0.446 -1.058 0.172 0.367 -1.052 0.827 -2.170 -2.990 0.081
H20 -0.367 2.976 0.254 -0.397 2.990 0.233 -0.125 0.302 0.490 -0.001
H21 0.581 4.672 -2.585 0.573 4.672 -2.602 -0.457 0.139 -0.230 0.004
H22 -1.167 4.477 -2.380 -1.163 4.462 -2.408 -2.243 0.366 -1.100 0.008
H23 -0.124 4.843 -1.066 -0.166 4.837 -0.993 -0.063 1.826 2.907 0.102

Sum of the work: 1.810 eV. Energy above the relaxed shape: 1.856 eV

## N#CCN[C@@H](CN)C(=O)O

atom x y z x0 y0 z0 Fx Fy Fz work
N1 2.073 -1.880 -1.913 2.136 -1.874 -1.942 5.365 0.255 -12.876 0.356
C2 1.668 -1.905 -0.926 1.651 -1.919 -0.893 -5.792 0.051 13.735 0.276
C3 0.987 -1.875 0.434 0.974 -1.899 0.424 -1.286 -2.019 -2.244 0.044
N4 -0.229 -1.106 0.481 -0.201 -1.052 0.454 0.617 1.972 -0.440 0.068
C5 -0.004 0.278 0.049 0.021 0.322 0.066 0.689 1.290 1.678 0.051
C6 -1.331 1.001 -0.150 -1.336 0.983 -0.185 -1.045 -3.431 -2.131 0.071
N7 -2.116 0.260 -1.280 -2.034 0.234 -1.226 17.573 -4.738 4.166 0.895
C8 0.803 1.089 1.197 0.793 1.069 1.133 -2.158 -3.235 -3.928 0.169
O9 1.221 0.598 2.164 1.205 0.612 2.164 1.097 -1.230 3.397 -0.017
O10 1.040 2.275 0.785 0.995 2.353 0.770 -0.695 2.227 -2.240 0.119
H11 0.655 -2.911 0.597 0.683 -2.916 0.677 0.516 0.206 0.227 0.016
H12 1.666 -1.588 1.167 1.686 -1.561 1.173 1.059 0.555 1.221 0.022
H13 -0.910 -1.423 -0.184 -0.921 -1.413 -0.162 -0.362 -0.638 -0.241 -0.004
H14 0.649 0.389 -0.853 0.614 0.416 -0.858 -0.532 -0.216 0.386 0.005
H15 -1.203 1.994 -0.381 -1.181 2.037 -0.420 0.527 2.269 -0.598 0.066
H16 -1.932 0.933 0.724 -1.924 0.917 0.731 -0.441 -0.235 0.794 0.003
H17 -1.703 0.421 -2.134 -1.655 0.455 -2.137 1.268 0.391 -2.008 0.040
H18 -2.885 0.491 -1.317 -3.014 0.476 -1.245 -17.649 5.277 -0.468 1.082
H19 1.474 2.730 1.464 1.508 2.758 1.479 1.249 1.250 1.572 0.051

Sum of the work: 3.312 eV. Energy above the relaxed shape: 2.896 eV